## Conformers (calculated, isolated molecules, atoms numbered as in the SMILES, hydrogens last, ±0.1 kcal/mol)

### C#C/N=C/C=C/C(=O)O

| conformer | shape | relative energy (kcal/mol) |
| --- | --- | --- |
| 1 | N3-C4-C5-C6 180°; C5-C6-C7-O8 0°; C6-C7-O9-H14 180° | 0.00 |
| 2 | N3-C4-C5-C6 180°; C5-C6-C7-O8 -180°; C6-C7-O9-H14 180° | 0.12 |
| 3 | N3-C4-C5-C6 0°; C5-C6-C7-O8 0°; C6-C7-O9-H14 -180° | 1.98 |
| 4 | N3-C4-C5-C6 180°; C5-C6-C7-O8 0°; C6-C7-O9-H14 0° | 5.84 |
| 5 | N3-C4-C5-C6 180°; C5-C6-C7-O8 -161°; C6-C7-O9-H14 6° | 6.19 |

### C#C/N=C/C=C\C(=O)O

| conformer | shape | relative energy (kcal/mol) |
| --- | --- | --- |
| 1 | N3-C4-C5-C6 -180°; C5-C6-C7-O8 -1°; C6-C7-O9-H14 180° | 0.00 |
| 2 | N3-C4-C5-C6 -180°; C5-C6-C7-O8 -179°; C6-C7-O9-H14 -180° | 1.34 |
| 3 | N3-C4-C5-C6 0°; C5-C6-C7-O8 -179°; C6-C7-O9-H14 0°; hydrogen bond O9-H···N3 1.70 Å | 4.18 |
| 4 | N3-C4-C5-C6 180°; C5-C6-C7-O8 0°; C6-C7-O9-H14 0° | 5.63 |
| 5 | N3-C4-C5-C6 -21°; C5-C6-C7-O8 -72°; C6-C7-O9-H14 179° | 6.99 |

### C#C/N=C\C=C\C(=O)O

| conformer | shape | relative energy (kcal/mol) |
| --- | --- | --- |
| 1 | N3-C4-C5-C6 -180°; C5-C6-C7-O8 0°; C6-C7-O9-H14 180° | 0.00 |
| 2 | N3-C4-C5-C6 -180°; C5-C6-C7-O8 -180°; C6-C7-O9-H14 -180° | 0.14 |
| 3 | N3-C4-C5-C6 -1°; C5-C6-C7-O8 0°; C6-C7-O9-H14 -180° | 2.61 |
| 4 | N3-C4-C5-C6 -180°; C5-C6-C7-O8 0°; C6-C7-O9-H14 0° | 5.83 |
| 5 | N3-C4-C5-C6 -180°; C5-C6-C7-O8 162°; C6-C7-O9-H14 -6° | 6.12 |

### C#C/N=C/C=C\C(F)F

| conformer | shape | relative energy (kcal/mol) |
| --- | --- | --- |
| 1 | N3-C4-C5-C6 -179°; C5-C6-C7-F8 140° | 0.00 |
| 2 | N3-C4-C5-C6 -180°; C5-C6-C7-F8 -60° | 0.33 |
| 3 | N3-C4-C5-C6 -16°; C5-C6-C7-F8 -140° | 0.94 |
| 4 | N3-C4-C5-C6 35°; C5-C6-C7-F8 35° | 6.51 |

### C#C/N=C\C=C/C(F)F

| conformer | shape | relative energy (kcal/mol) |
| --- | --- | --- |
| 1 | N3-C4-C5-C6 180°; C5-C6-C7-F8 120° | 0.00 |
| 2 | N3-C4-C5-C6 180°; C5-C6-C7-F8 58° | 1.18 |
| 3 | N3-C4-C5-C6 -56°; C5-C6-C7-F8 -113° | 3.02 |

### C#C/N=C/C=C\C1CC1

| conformer | shape | relative energy (kcal/mol) |
| --- | --- | --- |
| 1 | N3-C4-C5-C6 2°; C5-C6-C7-C8 -146° | 0.00 |
| 2 | N3-C4-C5-C6 -180°; C5-C6-C7-C8 -123° | 0.60 |
| 3 | N3-C4-C5-C6 180°; C5-C6-C7-C8 36° | 1.51 |
| 4 | N3-C4-C5-C6 -3°; C5-C6-C7-C8 -35° | 4.43 |